Conformers (computed, gas phase, atoms numbered as in the SMILES, hydrogens last, from a machine-learned potential, ±0.1 kcal/mol):

C1CCC[C@@H](CCC[C@@H]2CC[C@H]3CCCC[C@H]3C2)NCC1:

conformer	shape	energy above the lowest (kcal/mol)
1	C4-C5-C6-C7 -177°; C5-C6-C7-C8 56°; C6-C7-C8-C9 54°; C7-C8-C9-C10 -178°; C8 on C9 equatorial; C13 on C12 equatorial; C16 on C17 axial; C11 on C12 axial; C18 on C17 equatorial	0.00
2	C4-C5-C6-C7 -58°; C5-C6-C7-C8 -55°; C6-C7-C8-C9 -171°; C7-C8-C9-C10 -63°; C8 on C9 equatorial; C13 on C12 equatorial; C16 on C17 axial; C11 on C12 axial; C18 on C17 equatorial	1.25
3	C4-C5-C6-C7 -173°; C5-C6-C7-C8 -92°; C6-C7-C8-C9 -177°; C7-C8-C9-C10 -64°; C8 on C9 equatorial; C13 on C12 equatorial; C16 on C17 axial; C11 on C12 axial; C18 on C17 equatorial	2.09
4	C4-C5-C6-C7 -60°; C5-C6-C7-C8 -169°; C6-C7-C8-C9 -175°; C7-C8-C9-C10 67°; C8 on C9 equatorial; C13 on C12 equatorial; C16 on C17 axial; C11 on C12 axial; C18 on C17 equatorial	2.13
5	C4-C5-C6-C7 -170°; C5-C6-C7-C8 -177°; C6-C7-C8-C9 -98°; C7-C8-C9-C10 -176°; C8 on C9 equatorial; C13 on C12 equatorial; C16 on C17 axial; C11 on C12 axial; C18 on C17 equatorial	2.27

C1CCC[C@@H](CCC[C@H]2CC[C@@H]3CCCC[C@@H]3C2)NCC1:

conformer	shape	energy above the lowest (kcal/mol)
1	C4-C5-C6-C7 -174°; C5-C6-C7-C8 176°; C6-C7-C8-C9 178°; C7-C8-C9-C10 64°; C8 on C9 equatorial; C13 on C12 equatorial; C16 on C17 axial; C11 on C12 axial; C18 on C17 equatorial	0.00
2	C4-C5-C6-C7 180°; C5-C6-C7-C8 61°; C6-C7-C8-C9 174°; C7-C8-C9-C10 68°; C8 on C9 equatorial; C13 on C12 equatorial; C16 on C17 axial; C11 on C12 axial; C18 on C17 equatorial	0.93
3	C4-C5-C6-C7 -60°; C5-C6-C7-C8 -172°; C6-C7-C8-C9 -174°; C7-C8-C9-C10 174°; C8 on C9 equatorial; C13 on C12 equatorial; C16 on C17 axial; C11 on C12 axial; C18 on C17 equatorial	1.31
4	C4-C5-C6-C7 -165°; C5-C6-C7-C8 -74°; C6-C7-C8-C9 -55°; C7-C8-C9-C10 178°; C8 on C9 equatorial; C13 on C12 equatorial; C16 on C17 axial; C11 on C12 axial; C18 on C17 equatorial	1.77
5	C4-C5-C6-C7 -177°; C5-C6-C7-C8 177°; C6-C7-C8-C9 -97°; C7-C8-C9-C10 59°; C8 on C9 equatorial; C13 on C12 equatorial; C16 on C17 axial; C11 on C12 axial; C18 on C17 equatorial	1.95

C1CCCC(CN[C@@]23CCC[C@@H]2CCNC3)CC1:

conformer	shape	energy above the lowest (kcal/mol)
1	C4-C5-C6-N7 65°; C5-C6-N7-C8 169°; C6-N7-C8-C9 -76°; N7 on C8 axial; C9 on C8 equatorial; C11 on C12 axial	0.00
2	C4-C5-C6-N7 -61°; C5-C6-N7-C8 167°; C6-N7-C8-C9 -76°; N7 on C8 axial; C9 on C8 equatorial; C11 on C12 axial	0.26
3	C4-C5-C6-N7 -58°; C5-C6-N7-C8 -167°; C6-N7-C8-C9 67°; N7 on C8 axial; C9 on C8 equatorial; C11 on C12 axial	0.50
4	C4-C5-C6-N7 166°; C5-C6-N7-C8 -170°; C6-N7-C8-C9 75°; N7 on C8 equatorial; C9 on C8 axial; C11 on C12 equatorial	2.01
5	C4-C5-C6-N7 57°; C5-C6-N7-C8 169°; C6-N7-C8-C9 179°; N7 on C8 equatorial; C9 on C8 axial; C11 on C12 equatorial	2.04

C1CCCC(CN[C@@]23CCC[C@H]2CCNC3)CC1:

conformer	shape	energy above the lowest (kcal/mol)
1	C4-C5-C6-N7 -174°; C5-C6-N7-C8 63°; C6-N7-C8-C9 41°; N7 on C8 axial; C9 on C8 equatorial; C11 on C12 equatorial	0.00
2	C4-C5-C6-N7 64°; C5-C6-N7-C8 -175°; C6-N7-C8-C9 69°; N7 on C8 axial; C9 on C8 equatorial; C11 on C12 equatorial	1.83
3	C4-C5-C6-N7 178°; C5-C6-N7-C8 -104°; C6-N7-C8-C9 57°; N7 on C8 axial; C9 on C8 equatorial; C11 on C12 equatorial	2.63
4	C4-C5-C6-N7 60°; C5-C6-N7-C8 167°; C6-N7-C8-C9 53°	5.86
5	C4-C5-C6-N7 -56°; C5-C6-N7-C8 167°; C6-N7-C8-C9 54°	6.03

C1CCCC(CN[C@@H]2CCCOCC2)CC1:

conformer	shape	energy above the lowest (kcal/mol)
1	C4-C5-C6-N7 60°; C5-C6-N7-C8 179°; C6-N7-C8-C9 -82°	0.00
2	C4-C5-C6-N7 178°; C5-C6-N7-C8 -176°; C6-N7-C8-C9 -80°	0.02
3	C4-C5-C6-N7 57°; C5-C6-N7-C8 52°; C6-N7-C8-C9 -175°	0.39
4	C4-C5-C6-N7 -66°; C5-C6-N7-C8 174°; C6-N7-C8-C9 58°	0.81
5	C4-C5-C6-N7 60°; C5-C6-N7-C8 178°; C6-N7-C8-C9 -71°	0.82

C1CCCC(CN[C@@H]2CCCSC2)CC1:

conformer	shape	energy above the lowest (kcal/mol)
1	C4-C5-C6-N7 -179°; C5-C6-N7-C8 175°; C6-N7-C8-C9 -170°; N7 on C8 equatorial	0.00
2	C4-C5-C6-N7 176°; C5-C6-N7-C8 66°; C6-N7-C8-C9 -176°; N7 on C8 equatorial	0.21
3	C4-C5-C6-N7 -61°; C5-C6-N7-C8 -50°; C6-N7-C8-C9 -61°; N7 on C8 equatorial	1.01
4	C4-C5-C6-N7 -172°; C5-C6-N7-C8 -172°; C6-N7-C8-C9 -51°; N7 on C8 axial	1.23
5	C4-C5-C6-N7 -174°; C5-C6-N7-C8 77°; C6-N7-C8-C9 -118°; N7 on C8 equatorial	2.27